**Calculated geometry (isolated molecules, Å, at the energy minimum)**

**CS[C@@H](O)S[C@@]1(S)CSCC[C@@H](B(O)O)[C@@]1(NO)C(=O)O, C9H18BNO6S4**

39
CS[C@@H](O)S[C@@]1(S)CSCC[C@@H](B(O)O)[C@@]1(NO)C(=O)O C9H18BNO6S4
C -0.1825 -1.3852 0.7094
H -1.0523 -1.0250 4.0309
C 0.4366 -2.2943 -2.1860
C -0.3424 0.6200 2.8494
S -1.6006 -1.6555 1.7895
H -0.0839 -2.3345 0.1913
H -1.7498 1.3668 1.4099
O 2.0998 2.0744 -0.5469
O 2.1912 0.7988 1.2743
H -0.3287 1.2667 3.7320
C 0.0143 1.1676 0.2499
H -0.6267 -2.4423 -1.9997
H -1.4804 2.2908 -0.4870
S -2.0381 -0.2859 -0.9727
C -1.3541 -0.4709 3.1433
H 1.4878 2.7989 2.4152
C -0.6796 1.4783 1.6112
B -0.4134 3.0090 1.9619
H 0.5654 -4.2059 -5.3517
O 1.1102 -3.3101 -1.4959
O -1.4674 3.8671 1.9887
H -1.2004 4.7488 2.2594
S 0.7534 -2.3094 -3.9710
N -0.4668 2.3028 -0.5469
C -0.3242 -0.2611 -0.3366
O -0.2359 2.1521 -1.9451
H 2.0543 -3.1415 -1.5827
S 0.8790 -0.6046 -1.6986
O 0.8105 3.4756 2.3586
H -1.7151 0.3437 -2.1128
H 0.7355 -1.2470 1.2770
H 1.0175 -4.6927 -3.7043
H 0.5667 2.6623 -2.0836
C 1.5344 1.3027 0.3956
H -0.6677 -4.2532 -4.0782
H 3.0498 2.0615 -0.3680
C 0.3776 -4.0432 -4.2932
H 0.6587 0.2055 2.7783
H -2.3328 -0.0308 3.3353

Rotational constants (GHz): 0.384, 0.163, 0.143

**CS[C@@H](O)S[C@@]1(S)CSCC[C@@H](B(O)O)[C@]1(NO)C(=O)O, C9H18BNO6S4**

39
CS[C@@H](O)S[C@@]1(S)CSCC[C@@H](B(O)O)[C@]1(NO)C(=O)O C9H18BNO6S4
H 0.5588 2.2534 -1.3946
H -2.0842 -2.5965 1.5531
H -1.3459 0.9261 1.8187
C -2.9704 0.3033 0.5894
H 3.0638 2.0035 -0.3980
C 0.3939 -1.4762 1.4051
C -1.6754 -0.0108 1.3675
O 0.5460 -1.0547 2.6675
O 2.6004 1.8427 -2.3439
C -0.1664 1.5111 -1.0735
B -2.1183 -0.9630 2.5809
C 3.0542 1.2358 -1.1691
N -0.8607 -1.2313 -0.6694
H -3.6057 0.8562 1.2853
S -1.6535 2.4470 -0.6668
H -3.5156 -0.6167 0.3643
H -2.4749 -2.2159 -0.8347
C -2.8622 1.1097 -0.7020
H -0.0290 -1.6969 -1.0255
H 1.0452 -1.7404 3.1314
H 4.3174 -0.0492 -3.5407
O -2.4584 -0.4396 3.7936
O 0.8495 -2.5086 0.9919
H -2.2608 0.4932 3.8642
H 2.4586 1.1552 -3.0015
C -0.4566 -0.5145 0.5457
S 1.0254 1.7686 1.4009
H -2.5980 0.4747 -1.5449
H -0.3899 0.8664 -1.9216
C 4.6108 -0.5507 -2.6203
S 4.7559 0.6218 -1.2590
O -1.6919 -2.3491 -0.2946
H -3.8200 1.5795 -0.9242
H 3.9239 -1.3595 -2.3853
O -2.2834 -2.3015 2.4496
S 2.0137 -0.1400 -0.5849
H 5.6064 -0.9639 -2.7618
C 0.4736 0.6772 0.0472
H 0.0240 2.6536 1.2598

Rotational constants (GHz): 0.372, 0.167, 0.146

**CS[C@@H](O)S[C@@]1(S)CSCC[C@H](B(O)O)[C@@]1(NO)C(=O)O, C9H18BNO6S4**

39
CS[C@@H](O)S[C@@]1(S)CSCC[C@H](B(O)O)[C@@]1(NO)C(=O)O C9H18BNO6S4
H 4.0525 -1.4549 1.5217
H 0.1750 1.0670 2.5157
H -3.2502 -1.4692 -0.6897
O -3.3185 -0.9985 0.1512
O 3.3644 -1.2652 0.8755
C -1.1101 2.4098 -1.1179
H -0.6875 1.9375 -1.9994
H -0.5320 4.1370 0.0510
O -1.7348 -1.6757 -1.8520
H -1.5628 -1.9164 -2.7723
C 0.3334 -0.1747 0.5113
H -1.6273 -1.8602 0.7129
H 1.2765 0.9764 -1.0628
C -1.7604 1.3506 -0.2092
H 2.0180 -2.2721 2.0828
C 2.3565 -2.2262 1.0478
C -1.1033 -0.0704 -0.1480
H 4.0879 -4.5453 -1.2713
C 3.4938 -3.6669 -1.0327
N -1.9970 -0.9153 0.6610
O -2.5743 1.2362 2.2833
H 2.3009 0.6234 0.3275
C 1.3010 0.9162 0.0235
H 2.6719 -3.5796 -1.7367
O -2.5252 3.2997 1.1850
H -1.9123 3.0584 -1.4736
B -2.2677 1.9547 1.1806
S 1.0104 2.5497 0.7356
H -2.9213 3.5598 2.0202
S 2.8950 -3.9077 0.6525
H -2.7228 1.1255 -0.6886
S 0.3074 -0.2556 2.3309
H -2.3855 0.2963 2.1241
S 0.9551 -1.8440 -0.0252
C -0.0576 3.3254 -0.4956
C -0.9621 -0.5863 -1.6017
H 0.5636 3.7556 -1.2799
O -0.2717 -0.1136 -2.4630
H 4.1210 -2.7811 -1.0747

Rotational constants (GHz): 0.374, 0.170, 0.156

**CS[C@@H](O)S[C@@]1(S)CSCC[C@H](B(O)O)[C@]1(NO)C(=O)O, C9H18BNO6S4**

39
CS[C@@H](O)S[C@@]1(S)CSCC[C@H](B(O)O)[C@]1(NO)C(=O)O C9H18BNO6S4
C -0.8622 -2.2894 1.4315
H 1.7368 -0.8990 -2.5707
C 0.0564 2.1829 -1.6698
H -3.7333 -2.7338 1.5970
H -3.5604 -1.1706 0.7528
H 0.5289 -2.1828 -2.5348
H -1.4044 0.8495 1.9701
B -0.6810 2.2626 0.7708
O 2.5305 2.0533 0.1863
S -1.9753 -1.3968 2.5501
H 0.8897 1.0238 1.8601
H 3.4100 2.3580 -0.0699
O -1.2926 1.8090 1.8988
H 0.1347 -2.0517 1.7932
S -0.9784 -1.7322 -0.2860
O -1.1215 -3.6752 1.4202
H 0.8252 2.9328 -1.4811
S 1.9746 -2.3247 -0.1600
O 2.3619 -0.1918 1.8145
C -3.5504 -1.6698 1.7191
H -4.3166 -1.2401 2.3589
H -0.9403 4.0737 1.3759
C 0.9634 0.3090 -0.0527
C -0.1772 1.3213 -0.4170
C 0.7329 -1.1541 -2.2417
H 2.3450 -1.1510 1.9035
C 2.3134 0.9027 -0.4722
S -0.4500 -0.1437 -3.1582
C 0.6979 -1.1057 -0.6991
H 1.4519 1.2539 -3.0713
H -1.0480 0.6973 -0.6339
H -0.8684 2.7406 -1.8200
O -0.5525 3.6109 0.6289
C 0.3849 1.4456 -2.9686
N 1.0174 0.1249 1.4132
H 1.1911 -3.3879 -0.3854
H -1.2074 -3.9531 2.3383
H 0.0849 2.0537 -3.8211
O 3.0883 0.4477 -1.2701

Rotational constants (GHz): 0.293, 0.215, 0.191

**COC(=O)C[C@@H](N)Cl, C4H8ClNO2**

16
COC(=O)C[C@@H](N)Cl C4H8ClNO2
C 0.4188 1.9011 -0.2004
C -0.1490 0.8525 0.7348
H -1.2510 -2.6957 -0.8614
H 0.4504 0.8520 1.6483
N 1.7755 1.6864 -0.5049
H -0.1753 -3.1288 0.4785
H -1.9445 -3.1164 0.7301
O -1.1134 -1.2836 0.6534
H 1.9198 0.7660 -0.8990
C -0.1072 -0.5462 0.1728
Cl -0.6932 1.9544 -1.6900
H 2.1432 2.3958 -1.1198
H -1.1734 1.0978 0.9984
O 0.7330 -0.9763 -0.5788
H 0.2802 2.8898 0.2227
C -1.1138 -2.6489 0.2153

Rotational constants (GHz): 2.972, 1.013, 0.913

**CSCN(C=O)CS(C)(=O)=O, C5H11NO3S2**

22
CSCN(C=O)CS(C)(=O)=O C5H11NO3S2
S 2.4260 0.2944 -1.1957
H -2.1203 0.2226 1.9690
O 0.4012 -0.6221 2.8896
C 1.0059 0.9538 -0.2685
C 2.1939 1.2112 -2.7296
H 0.2901 -1.5169 -0.7194
H -3.6151 -0.5744 1.3951
S -1.8667 -0.9663 -0.0525
C 0.7814 0.1472 2.0327
H 0.2057 1.1825 -0.9704
O -2.0155 0.2370 -0.8241
H 1.2843 1.8619 0.2627
C -2.5442 -0.6847 1.5507
O -2.3680 -2.2108 -0.5540
H -2.3279 -1.5411 2.1819
C -0.1141 -1.2024 0.2433
H 1.3538 1.0585 2.2519
H 2.9690 0.8771 -3.4142
H 1.2187 0.9954 -3.1602
H -0.0023 -1.9948 0.9798
H 2.3050 2.2806 -2.5676
N 0.5392 -0.0086 0.6995

Rotational constants (GHz): 1.191, 0.558, 0.432